A distorted molecule, calculated positions (Å) and forces (meV/Å, ±9). Atoms in the order of the SMILES, hydrogens last

**O=C1[C@H](Cc2ccccc2)CC[C@@H]1Br**

Energy above the relaxed shape: 1409 meV

{"atoms": ["O", "C", "C", "C", "C", "C", "C", "C", "C", "C", "C", "C", "C", "Br", "H", "H", "H", "H", "H", "H", "H", "H", "H", "H", "H", "H", "H"],
 "positions": [[-0.121, -2.775, -0.434], [-0.311, -1.984, 0.455], [-1.392, -0.907, 0.481], [-1.538, -0.165, -0.853], [-0.313, 0.619, -1.242], [-0.17, 1.954, -0.864], [0.962, 2.46, -1.242], [2.006, 2.05, -1.889], [1.869, 0.724, -2.282], [0.718, 0.014, -1.961], [-1.075, -0.081, 1.728], [-0.421, -1.09, 2.682], [0.458, -1.931, 1.772], [2.13, -0.998, 1.382], [-2.321, -1.461, 0.659], [-2.396, 0.505, -0.781], [-1.762, -0.903, -1.622], [-0.97, 2.442, -0.32], [1.075, 3.7, -0.88], [2.903, 2.601, -2.137], [2.661, 0.239, -2.836], [0.619, -1.021, -2.261], [-0.359, 0.705, 1.485], [-1.959, 0.385, 2.157], [-1.184, -1.745, 3.113], [0.132, -0.629, 3.495], [0.741, -2.913, 2.136]],
 "forces": [[-12.0, 26.0, 38.0], [-3.0, -23.0, -52.0], [-11.0, -13.0, -21.0], [12.0, -93.0, -30.0], [-708.0, -672.0, 126.0], [-3487.0, -3555.0, 491.0], [960.0, 11334.0, 3364.0], [2898.0, -3297.0, -2527.0], [628.0, -665.0, -529.0], [-12.0, -60.0, -22.0], [25.0, 17.0, 3.0], [-1.0, -7.0, -19.0], [10.0, 3.0, 20.0], [-10.0, -9.0, 5.0], [0.0, -1.0, 0.0], [3.0, -1.0, -1.0], [-16.0, -19.0, 2.0], [350.0, 229.0, -93.0], [-301.0, -3298.0, -962.0], [-295.0, 201.0, 214.0], [-31.0, -124.0, -37.0], [5.0, 18.0, 10.0], [1.0, -7.0, 7.0], [-10.0, 0.0, 8.0], [-7.0, -4.0, -1.0], [5.0, 7.0, 13.0], [4.0, 14.0, -6.0]]}